Calculated tautomeric equilibria (gas phase, 298.15 K, ±0.02 eV)

tautomer A: tautomer B, ΔH (A to B) (eV), ΔG (A to B) (eV)
CN(CF)C(O)=CC(F)(F)F: CN(CF)C(=O)CC(F)(F)F, -0.801, -0.824